## Computed geometry (isolated molecules, Å, at the energy minimum)

36
C11H18F3NO3
C 0.2074 0.2612 0.5547
H -0.4775 -1.2013 -0.8589
H 1.1358 -0.4007 -2.4615
C -0.3368 1.3968 -0.2974
C -2.0392 -0.6395 1.4466
C 0.4805 -0.7891 -0.5072
O 0.1572 -1.4371 2.2354
C -0.5776 -0.3075 1.7243
C 0.4724 -2.4474 1.2759
C -0.0622 1.7783 -2.8106
H 1.4662 -2.7256 -0.6070
H -2.6423 -0.4439 3.5012
H -1.3674 -2.3802 3.1781
H -3.8267 -1.2523 2.4759
H -0.4487 -2.9151 0.9125
H -0.3245 2.3769 0.1719
C 0.5989 1.3528 -1.5150
H 1.0313 -3.1967 1.8314
H 1.1810 0.5674 0.9476
F 3.0226 1.6363 -2.7984
O -2.3228 -2.4473 3.0735
C 1.2850 -1.9149 0.1013
H -0.9220 1.1333 -2.9844
H -0.5520 0.4038 2.5529
F 2.1635 3.5986 -2.8819
O 1.6672 2.2994 -1.1418
H -2.1415 -1.3655 0.6384
H 0.6171 1.6854 -3.6555
F 3.6369 3.1459 -1.3858
H -1.3513 1.1741 -0.6328
H -2.5330 0.2797 1.1206
H 2.2482 -1.5325 0.4415
C 2.5932 2.6467 -2.0336
N 1.1232 0.0110 -1.5419
C -2.7615 -1.1611 2.6802
H -0.4005 2.8102 -2.7505
SMILES: C[C@@]1(OC(F)(F)F)C[C@@H]2[C@H](CCO[C@@H]2CCO)N1

36
C11H18F3NO3
N 0.2945 -0.9475 -1.9090
C -0.1941 0.9511 2.5086
C 2.2917 0.3780 -2.5601
H -2.1032 -1.5933 -0.6749
C 0.0025 -0.0817 0.2012
O -2.1030 0.4522 1.1711
H -2.6317 1.0308 2.9870
F 1.4863 -2.7524 0.1507
H -1.0756 2.8672 2.9274
C -2.0733 -0.5732 -1.0591
H -2.7995 1.3890 -0.5291
C -0.9704 1.8912 3.4180
H 0.8442 1.2879 2.4493
C -2.7603 0.3851 -0.0890
F 1.4326 -3.5482 -1.8457
O -2.2339 1.3792 3.7915
H -0.7191 1.8951 0.6518
H 1.6890 1.2753 -2.6945
F 3.2745 -3.5419 -0.7501
H 3.2859 0.6674 -2.2250
H 2.3833 -0.1421 -3.5124
H 1.6553 1.2288 -0.2730
C -0.6400 -0.1095 -1.1726
H -0.4186 2.0485 4.3433
C 2.1732 -2.8375 -0.9951
C 1.4622 0.1599 -0.1573
H -0.1086 -1.0755 0.6376
H 2.1741 -0.2383 0.5601
C -0.7380 0.8876 1.0964
H -0.1940 -0.0520 2.9407
C 1.6276 -0.5250 -1.5394
H 0.1544 -0.9452 -2.9099
H -2.5954 -0.5478 -2.0176
H -0.6496 0.9228 -1.5651
O 2.5538 -1.6523 -1.4821
H -3.7770 0.0663 0.1263
SMILES: C[C@@]1(OC(F)(F)F)C[C@@H]2[C@H](CCO[C@H]2CCO)N1

25
C7H14F3N
C -0.7841 -1.3164 0.3251
H -0.6313 0.3115 1.7344
C 2.6178 1.2760 -0.7319
H -0.0084 0.9509 -1.1669
H 0.4883 3.1027 -0.1733
N -0.0686 2.4467 0.3575
H -1.8235 -3.1107 0.9634
C 0.1638 1.0725 -0.0920
H -1.0382 2.6925 0.2059
F 3.8579 0.8737 -0.4286
H -2.8468 -1.6782 0.8619
F 2.3884 0.9159 -2.0039
H -1.0612 -2.6470 -1.3583
C -0.8089 0.1731 0.6645
C 1.6071 0.6806 0.2075
F 2.6295 2.6189 -0.7098
H -0.1718 -1.1845 -1.7688
H -1.9146 -1.1117 -1.5064
C -1.8533 -2.0357 1.1395
H 1.7369 -0.3974 0.1281
H -1.7217 -1.8616 2.2073
H 0.1852 -1.7307 0.6176
H 1.8664 0.9893 1.2198
H -1.8209 0.5467 0.4705
C -0.9879 -1.5771 -1.1632
SMILES: CC(C)C[C@@H](N)CC(F)(F)F

12
C4H5NO2
O -1.9390 -1.0410 -1.7264
H 0.4254 1.4782 -0.9175
C -0.6282 -0.2238 0.1037
O 2.2664 0.7432 1.3588
C 0.1157 1.1423 0.0698
H 0.0781 -1.0232 -1.8261
N 0.5414 -0.7628 0.7939
H -1.5522 -0.2298 0.6778
H -0.3782 1.9464 0.6058
C 1.2236 0.4295 0.8614
C -0.8508 -0.8180 -1.2608
H 0.6979 -1.6411 1.2597
SMILES: O=C[C@@H]1CC(=O)N1

34
C12H14N4O3S
H 1.3301 2.4168 3.5599
H -1.5937 0.6419 -1.2766
N 0.7591 2.2985 -0.4639
H 2.0844 4.1279 2.0790
H -4.3540 -5.8163 -3.5280
C 1.6756 3.2252 0.2021
H 2.7166 2.8863 0.0967
H -0.6738 1.7577 2.0901
C 0.4922 0.0341 -1.3737
H 1.5929 4.1859 -0.3056
C -1.9978 -2.5015 -1.6164
O -0.9092 -0.0189 0.5300
C 1.4007 2.1394 2.5074
C 0.3562 0.3351 0.9533
H 2.3560 1.6275 2.3875
O 0.6511 -2.0341 0.9896
C -1.5239 -1.4460 -1.2721
C -2.4922 -3.7880 -1.9438
C 0.2451 1.1853 2.2119
H 0.3729 3.8741 1.7665
H 0.7609 2.4938 -1.4549
S -1.9148 -5.2199 -1.1940
H 0.5431 0.5028 -2.3543
H 2.1753 0.7439 -0.1683
N 1.1287 -0.9658 1.3186
H 0.9965 -0.9284 -1.4217
C 1.3607 3.4168 1.6747
N -3.4259 -4.0456 -2.8349
C -3.6219 -5.3915 -2.8591
O 2.1983 -0.8112 1.8902
C -0.9528 -0.1567 -0.9009
C 1.0960 0.8999 -0.2726
H 0.0905 0.5077 3.0516
N -2.9229 -6.1764 -2.0680
SMILES: O=[N+]([O-])[C@@]12CCCCN[C@@H]1C[C@@H](C#Cc1ncns1)O2